## Bonds broken and formed, computed (gas phase, 298.15 K, bond dissociation enthalpies in kJ/mol, from a machine-learned potential, ±3 kJ/mol)

CC(C)CC=CC(=O)CS(C)(=O)=O + CCl -> C + CC(C)C(Cl)C=CC(=O)CS(C)(=O)=O; broken H-C in CC(C)CC=CC(=O)CS(C)(=O)=O 346.9, C-Cl in CCl 349.7; formed H-C in C 438.0, C-Cl in CC(C)C(Cl)C=CC(=O)CS(C)(=O)=O 281.0; ΔH 696.6 - 719.0 = -22.4 kJ/mol